(AgBr)6 clusters by shape (±0.4 kcal/mol), computed

shape,neighbours per atom,length × width × height (Å),energy above the lowest (kcal/mol)
six-sided drum,3.0,5.8 × 5.0 × 3.1,0.0
flat sheet,2.3,11.3 × 4.5 × 0.3,16.7
flat ring,2.0,9.6 × 8.6 × 0.1,28.0

Lowest (Å):
12
Ag6Br6
Br      3.396     -0.430      0.827
Ag      1.281      0.338      1.984
Br     -3.008      0.020     -0.451
Ag     -0.895     -0.754     -1.608
Br      1.314     -0.721     -2.844
Br      0.909      2.972      0.494
Br     -0.928      0.306      3.217
Ag      1.531     -1.902     -0.044
Ag      1.485      1.036     -1.030
Ag     -1.141      1.491      0.417
Ag     -1.096     -1.452      1.404
Br     -0.518     -3.385     -0.124


(AlN)8 clusters by shape (±0.4 kcal/mol)

| shape | neighbours per atom | length × width × height (Å) | energy above the lowest (kcal/mol) |
| --- | --- | --- | --- |
| stack of 2 rings of 8 atoms | 3.0 | 4.4 × 4.4 × 2.1 | 13.2 |
| hollow cage | 3.0 | 4.8 × 3.3 × 3.3 | 0.0 |
| block of 2 × 2 × 4 atoms | 3.5 | 5.5 × 2.2 × 2.2 | 38.0 |

Lowest (Å):
atom,x,y,z
N,0.105,-1.380,2.420
Al,-1.196,-0.032,2.256
Al,1.204,0.041,2.254
N,-0.096,1.390,2.407
Al,-0.406,-1.777,0.725
N,-1.925,-0.651,0.712
N,1.933,0.647,0.705
N,0.654,-1.938,-0.706
Al,1.778,-0.418,-0.722
Al,0.413,1.771,0.708
Al,-1.769,0.398,-0.727
N,-0.645,1.918,-0.726
Al,0.042,-1.218,-2.257
N,-1.380,-0.120,-2.421
N,1.390,0.081,-2.422
Al,-0.032,1.182,-2.269


(AlP)3 clusters by shape (machine-learned potential, ±1.7 kJ/mol)

shape,neighbours per atom,length × width × height (Å),energy above the lowest (kJ/mol)
flat ring,2.0,4.3 × 4.1 × 0.0,7
irregular,3.7,4.0 × 2.6 × 2.0,0

Lowest (Å):
Al 0.632 -0.906 -2.302
Al -2.892 -3.309 -1.142
P -0.353 -0.529 0.199
Al -2.243 -1.737 0.985
P -1.767 -0.957 -1.438
P -0.425 -2.555 -0.668